Bond dissociation enthalpies (computed, isolated molecules, 298.15 K, ±1.8 kJ/mol)

Sc1nc[nH]n1

bond,radicals formed,bond dissociation enthalpy (kJ/mol)
S-H,[S]c1nc[nH]n1 + [H],353.0
C-S,[SH] + [c]1nc[nH]n1,392.0
N-H,SC1=N[N]C=N1 + [H],413.3
C-H,Sc1n[c][nH]n1 + [H],496.3

Sc1nn[nH]n1

bond,radicals formed,bond dissociation enthalpy (kJ/mol)
S-H,[S]c1nn[nH]n1 + [H],356.6
C-S,[SH] + [c]1nn[nH]n1,401.2
N-H,SC1=N[N]N=N1 + [H],426.7

Sc1nnc[nH]1

bond,radicals formed,bond dissociation enthalpy (kJ/mol)
S-H,[S]c1nnc[nH]1 + [H],332.9
N-H,SC1=NN=C[N]1 + [H],387.8
C-S,[SH] + [c]1nnc[nH]1,389.8
C-H,Sc1nn[c][nH]1 + [H],496.2

Sc1nnsn1

bond,radicals formed,bond dissociation enthalpy (kJ/mol)
S-H,[S]c1nnsn1 + [H],365.2
C-S,[SH] + [c]1nnsn1,386.3

c1[nH]cc2c1CCN2

bond,radicals formed,bond dissociation enthalpy (kJ/mol)
N-H,c1[nH]cc2c1CC[N]2 + [H],334.6
N-H,C1=C2CCNC2=C[N]1 + [H],357.0
C-H,[CH]1CNc2c[nH]cc21 + [H],363.4
C-H,[CH]1Cc2c[nH]cc2N1 + [H],380.5
C-H,[c]1[nH]cc2c1NCC2 + [H],479.5
C-H,[c]1[nH]cc2c1CCN2 + [H],498.0

c1[nH]cc2c1OCO2

bond,radicals formed,bond dissociation enthalpy (kJ/mol)
N-H,C1=C2OCOC2=C[N]1 + [H],377.2
C-H,[CH]1Oc2c[nH]cc2O1 + [H],388.7
C-H,[c]1[nH]cc2c1OCO2 + [H],503.2